Geometry, calculated (gas phase, Å, at the energy minimum)

36
C12H20ClNO2
H 0.85 -0.31 1.10
H -0.53 2.55 -0.99
N -1.15 -1.79 0.02
H 4.00 1.87 -1.14
H -2.49 -0.61 -1.09
H 2.73 -0.90 -1.13
C -1.67 0.49 1.60
H -2.09 1.27 2.24
H 4.64 0.40 -1.93
H -1.15 -0.21 2.25
C -0.64 1.13 0.65
H -1.18 -2.75 -0.30
Cl -3.68 -1.13 2.29
H 0.74 -1.74 -0.82
H -2.02 2.64 -0.05
H -0.41 -0.68 -1.63
C -2.84 -0.24 0.97
H 1.25 1.09 -1.58
H -0.09 1.84 1.28
C 0.43 0.13 0.19
C 3.61 -0.13 0.73
C -2.45 -1.21 -0.16
O 4.81 0.43 0.17
H 3.22 0.49 1.54
H 3.76 -1.15 1.08
C 1.57 0.84 -0.56
C -1.28 1.95 -0.46
H -3.59 0.46 0.59
C 2.86 0.05 -0.60
C -3.50 -2.28 -0.37
C 4.13 0.78 -1.05
C -0.08 -1.05 -0.64
H -4.54 -1.93 -0.35
O -3.23 -3.43 -0.59
H 1.77 1.80 -0.06
H -1.78 1.33 -1.21
SMILES: C[C@H]1C[C@H](Cl)[C@H](C=O)NC[C@H]1CC1COC1

36
C12H20ClNO2
H 0.48 -2.25 4.33
H -0.66 0.15 1.60
H -0.90 -3.49 1.31
H 0.52 -1.13 -1.76
H -0.73 -0.00 -3.13
C -0.23 -1.85 3.62
C -1.03 -2.57 1.86
H -2.08 -0.79 -1.10
H 0.96 0.28 2.26
H 2.66 1.38 1.38
C 1.13 1.26 -0.16
C -1.21 0.56 -2.30
C -0.40 1.84 -2.19
C 0.33 -0.32 1.59
H 1.53 0.93 -2.28
H 0.39 1.85 0.38
C -2.61 0.84 -2.80
H 1.14 -2.28 1.97
C 2.51 1.67 0.34
C -0.03 -0.94 -0.82
H -0.68 -0.93 4.02
H 2.65 2.75 0.27
C 1.01 1.66 -1.64
H 1.53 2.61 -1.77
H -2.69 1.63 -3.57
C 0.23 -1.72 2.16
O -1.24 -2.81 3.27
N -1.25 -0.20 -1.09
H -0.28 -1.93 -0.43
H -0.33 2.28 -3.18
C 0.88 -0.22 0.17
H 3.30 1.20 -0.25
H -1.85 -1.99 1.43
Cl -1.30 3.06 -1.22
O -3.58 0.23 -2.42
H 1.85 -0.75 0.14
SMILES: C[C@H]1C[C@H](Cl)[C@H](C=O)NC[C@@H]1CC1COC1

21
C8H10N2O
H 0.08 -0.58 -2.41
H -3.84 -2.00 2.72
H 2.06 0.26 -3.64
H -3.21 0.97 1.52
N -2.63 -0.98 1.75
C -1.23 0.56 0.54
C -0.27 -0.61 0.31
H 2.12 0.38 1.23
H -0.71 1.37 1.06
C 0.92 -0.16 -0.48
H 0.04 -1.01 1.27
O -3.84 -1.08 2.45
C 2.06 0.34 0.15
H -1.54 0.98 -0.42
C 2.04 0.27 -2.56
H -0.80 -1.40 -0.21
H 4.02 1.17 -0.15
C 3.13 0.78 -0.63
N 3.14 0.76 -1.96
C -2.46 0.20 1.32
C 0.93 -0.19 -1.87
SMILES: O/N=C/CCc1ccncc1

45
C15H26N4
N 2.32 -4.06 -0.25
N 1.61 -4.64 -1.29
C 1.46 -3.51 0.57
H 1.43 -0.82 2.69
H -0.64 0.57 1.21
H -0.29 2.60 -2.02
H 3.06 1.53 -0.66
C 1.88 -0.51 0.60
H 2.95 -0.41 0.80
C -2.12 -0.68 -0.39
H -2.38 -1.48 -1.08
C -2.25 2.48 -0.13
H -0.35 4.10 -1.12
C 1.51 3.01 -0.93
H -0.09 -0.85 -1.01
C -3.14 1.40 0.49
H -0.67 -3.39 0.50
H 1.81 3.58 -0.04
H -0.47 2.88 1.00
C -0.24 0.91 0.25
C 1.98 1.57 -0.79
C 1.30 0.89 0.39
H 2.87 -2.75 1.90
C -0.80 -0.04 -0.82
C 1.25 -1.31 1.74
H 1.99 3.49 -1.78
H 1.52 1.48 1.29
C 0.35 -4.41 -1.06
H -2.78 1.12 1.49
H -0.47 -4.73 -1.68
H 1.81 -1.08 -0.33
N -3.29 0.18 -0.29
C 1.78 -2.74 1.80
H -2.56 3.46 0.24
H 0.16 -1.34 1.62
H -1.97 -1.15 0.59
H -0.93 0.47 -1.77
H -3.61 0.42 -1.22
C -0.00 3.07 -1.07
H 1.37 -3.26 2.67
C -0.73 2.35 0.07
N 0.19 -3.71 0.10
H -4.14 1.81 0.63
H -2.46 2.49 -1.21
H 1.75 1.02 -1.70
SMILES: c1nnc(CCC[C@H]2CCC[C@H]3CCNCC[C@@H]23)[nH]1

45
C15H26N4
C -0.29 0.51 -0.12
C -0.32 1.42 1.14
N 2.55 -2.22 0.45
C 1.80 2.62 0.51
H 1.65 0.85 1.78
H -0.29 -0.51 0.25
H -3.06 0.05 2.79
H 2.51 -2.20 -2.11
C -1.60 0.71 -0.91
H -1.94 1.74 -0.78
H -2.67 -1.15 -1.11
C -1.14 0.79 2.26
H 1.55 3.67 0.65
H 0.56 2.77 -1.28
N 2.16 -2.36 1.77
C 0.54 -1.36 -2.42
H 0.28 -2.83 2.63
H -0.53 -2.84 0.21
H 2.88 2.53 0.63
H 2.01 0.17 -2.72
C 0.90 -2.66 1.76
H -0.61 -0.10 2.62
N -2.61 -0.69 0.90
C 1.51 -2.45 -0.31
H 1.79 0.17 -0.35
C 1.49 -2.39 -1.79
H 0.44 -1.61 -3.47
C 1.02 0.70 -0.91
H -3.12 1.28 1.53
N 0.43 -2.75 0.48
H 1.06 2.32 2.52
C -2.56 0.39 1.89
H -3.68 0.23 -0.69
C 1.00 0.10 -2.31
H -3.41 -1.27 1.10
C 1.09 1.78 1.58
H -0.46 -1.47 -1.99
H -0.81 2.36 0.85
H 1.22 -3.38 -2.17
C -2.72 -0.25 -0.49
H -1.19 1.49 3.10
H 0.37 0.71 -2.97
H 2.23 2.35 -1.60
H -1.45 0.59 -1.98
C 1.41 2.18 -0.91
SMILES: c1nnc(CCC[C@H]2CCC[C@@H]3CCNCC[C@@H]23)[nH]1